Electron affinities of radicals (computed, isolated molecules, 298.15 K, ±2 kJ/mol)

| radical | anion | electron affinity (kJ/mol) |
| --- | --- | --- |
| [O]N=CC(=O)c1cnc2nnsc2c1 | O=C(C=N[O-])c1cnc2nnsc2c1 | 296 |
| [C]#CCN=CCC(C)(C)C | [C-]#CCN=CCC(C)(C)C | 317 |
| O=C1[CH]C(F)CCN1[N+](=O)[O-] | O=C1[CH-]C(F)CCN1[N+](=O)[O-] | 278 |
| CCCOC(=O)[C](C)N | CCCOC(=O)[C-](C)N | 86 |
| CCCOC(=O)C(C)[NH] | CCCOC(=O)C(C)[NH-] | 121 |
| C=CC1[CH]C(=O)N(CC)CC1 | C=CC1[CH-]C(=O)N(CC)CC1 | 149 |